Calculated conformers (isolated molecules, atoms numbered as in the SMILES, hydrogens last, ±0.1 kcal/mol):

**N=C(Cc1ccccc1)OCc1ccc(N)cc1**

conformer	shape	energy above the lowest (kcal/mol)
1	N1-C2-C3-C4 2°; C2-C3-C4-C5 -92°; N1-C2-O10-C11 -5°; C2-O10-C11-C12 -84°; O10-C11-C12-C13 -79°	0.00
2	N1-C2-C3-C4 4°; C2-C3-C4-C5 86°; N1-C2-O10-C11 -4°; C2-O10-C11-C12 -81°; O10-C11-C12-C13 106°	0.08
3	N1-C2-C3-C4 3°; C2-C3-C4-C5 -91°; N1-C2-O10-C11 0°; C2-O10-C11-C12 -180°; O10-C11-C12-C13 88°	0.31
4	N1-C2-C3-C4 106°; C2-C3-C4-C5 75°; N1-C2-O10-C11 -5°; C2-O10-C11-C12 -174°; O10-C11-C12-C13 70°	1.21
5	N1-C2-C3-C4 -107°; C2-C3-C4-C5 105°; N1-C2-O10-C11 4°; C2-O10-C11-C12 173°; O10-C11-C12-C13 97°	1.24

**NCCOC(=O)c1cccc(Cl)c1**

conformer	shape	energy above the lowest (kcal/mol)
1	H14-N1-C2-C3 -178°; N1-C2-C3-O4 -65°; C2-C3-O4-C5 -179°; C3-O4-C5-O6 0°; O4-C5-C7-C8 180°	0.00
2	H14-N1-C2-C3 61°; N1-C2-C3-O4 63°; C2-C3-O4-C5 -177°; C3-O4-C5-O6 0°; O4-C5-C7-C8 -178°	0.12
3	H14-N1-C2-C3 -179°; N1-C2-C3-O4 -63°; C2-C3-O4-C5 -85°; C3-O4-C5-O6 0°; O4-C5-C7-C8 -176°	0.20
4	H14-N1-C2-C3 177°; N1-C2-C3-O4 64°; C2-C3-O4-C5 -179°; C3-O4-C5-O6 -1°; O4-C5-C7-C8 2°	0.20
5	H14-N1-C2-C3 50°; N1-C2-C3-O4 61°; C2-C3-O4-C5 -100°; C3-O4-C5-O6 -1°; O4-C5-C7-C8 2°	0.54